## Calculated reaction enthalpies from bond strengths (isolated molecules, 298.15 K, bond dissociation enthalpies in kcal/mol, ±0.5 kcal/mol)

N#CC=CC(F)F + methane (C) -> fluoromethane (CF) + N#CC=CCF
Broken: F-C in N#CC=CC(F)F 99.8, C-H in methane (C) 104.7
Formed: F-C in fluoromethane (CF) 110.3, C-H in N#CC=CCF 81.7
ΔH = 204.5 - 192.0 = 12.5 kcal/mol

C=CCF + hydrogen chloride (Cl) -> FCC=CCl + hydrogen ([H][H])
Broken: C-H in C=CCF 111.7, Cl-H in hydrogen chloride (Cl) 103.0
Formed: C-Cl in FCC=CCl 94.8, H-H in hydrogen ([H][H]) 104.1
ΔH = 214.7 - 198.9 = 15.8 kcal/mol

C=CC(C(F)F)S(C)=O + chlorine (ClCl) -> hydrogen chloride (Cl) + C=CC(C(F)F)S(=O)CCl
Broken: H-C in C=CC(C(F)F)S(C)=O 101.6, Cl-Cl in chlorine (ClCl) 57.8
Formed: H-Cl in hydrogen chloride (Cl) 103.0, C-Cl in C=CC(C(F)F)S(=O)CCl 80.1
ΔH = 159.4 - 183.1 = -23.7 kcal/mol